Computed positions (Å), relaxed molecules. Atoms in the order of the SMILES, hydrogens last

**CC(C)[C@@H]1CCC=C1Br**

22
CC(C)[C@@H]1CCC=C1Br
C -0.908 2.093 -0.736
C -0.946 0.573 -0.637
C -0.145 -0.066 -1.766
C -0.481 0.108 0.753
C 1.030 0.288 1.039
C 1.676 -1.109 0.912
C 0.507 -2.049 1.032
C -0.637 -1.375 0.951
Br -2.348 -2.159 0.979
H -1.308 2.426 -1.693
H -1.500 2.554 0.056
H 0.112 2.468 -0.655
H -1.988 0.254 -0.740
H -0.197 -1.154 -1.728
H 0.904 0.228 -1.717
H -0.531 0.256 -2.733
H -1.080 0.647 1.491
H 1.157 0.650 2.058
H 1.489 1.018 0.375
H 2.172 -1.246 -0.052
H 2.427 -1.283 1.684
H 0.593 -3.121 1.126

Bonds of each atom but hydrogen, with their lengths:
C1: C2 1.524, H10 1.089, H11 1.091, H12 1.090
C2: C1 1.524, C3 1.525, C4 1.538, H13 1.095
C3: C2 1.525, H14 1.090, H15 1.091, H16 1.090
C4: C2 1.538, C5 1.548, C8 1.504, H17 1.093
C5: C4 1.548, C6 1.544, H18 1.089, H19 1.088
C6: C5 1.544, C7 1.505, H20 1.093, H21 1.091
C7: C6 1.505, C8 1.330, H22 1.080
C8: C4 1.504, C7 1.330, Br9 1.882
Br9: C8 1.882

Double bond: C7=C8

**CC(=O)N/C(C[S@@](C)=O)=N\O**

21
CC(=O)N/C(C[S@@](C)=O)=N\O
C -0.295 -1.795 2.580
C 0.280 -1.584 1.208
O 1.420 -1.866 0.915
N -0.622 -1.029 0.314
C -0.330 -0.389 -0.872
C 1.071 -0.060 -1.247
S 1.681 1.372 -0.263
C 0.782 2.632 -1.170
O 1.051 1.306 1.077
N -1.253 0.044 -1.657
O -2.525 -0.279 -1.132
H -1.335 -2.114 2.544
H -0.242 -0.845 3.110
H 0.302 -2.532 3.107
H -1.580 -0.936 0.610
H 1.109 0.226 -2.295
H 1.746 -0.880 -1.034
H 0.939 3.560 -0.627
H -0.274 2.374 -1.198
H 1.191 2.711 -2.175
H -3.115 0.083 -1.795

Bonds of each atom but hydrogen, with their lengths:
C1: C2 1.503, H12 1.088, H13 1.089, H14 1.085
C2: C1 1.503, O3 1.210, N4 1.386
O3: C2 1.210
N4: C2 1.386, C5 1.379, H15 1.007
C5: N4 1.379, C6 1.487, N10 1.287
C6: C5 1.487, S7 1.841, H16 1.087, H17 1.083
S7: C6 1.841, C8 1.794, O9 1.482
C8: S7 1.794, H18 1.087, H19 1.087, H20 1.088
O9: S7 1.482
N10: C5 1.287, O11 1.413
O11: N10 1.413, H21 0.958

Double bonds: C2=O3, C5=N10, S7=O9

**CC(=O)[C@@H]1C[C@@H]1/C=C\C=O**

20
CC(=O)[C@@H]1C[C@@H]1/C=C\C=O
C 1.020 2.779 -0.407
C 0.080 1.685 -0.832
O -1.113 1.876 -0.963
C 0.696 0.350 -1.064
C -0.077 -0.680 -1.824
C 0.113 -0.886 -0.350
C -1.039 -0.736 0.542
C -1.241 -1.394 1.699
C -0.340 -2.378 2.315
O 0.748 -2.721 1.894
H 1.532 2.486 0.511
H 1.786 2.929 -1.169
H 0.470 3.701 -0.249
H 1.773 0.338 -1.141
H -1.059 -0.366 -2.146
H 0.467 -1.327 -2.493
H 0.857 -1.603 -0.043
H -1.797 -0.033 0.220
H -2.153 -1.200 2.249
H -0.725 -2.823 3.249

Bonds of each atom but hydrogen, with their lengths:
C1: C2 1.504, H11 1.091, H12 1.091, H13 1.085
C2: C1 1.504, O3 1.215, C4 1.488
O3: C2 1.215
C4: C2 1.488, C5 1.495, C6 1.542, H14 1.080
C5: C4 1.495, C6 1.500, H15 1.080, H16 1.078
C6: C4 1.542, C5 1.500, C7 1.465, H17 1.078
C7: C6 1.465, C8 1.346, H18 1.083
C8: C7 1.346, C9 1.470, H19 1.083
C9: C8 1.470, O10 1.216, H20 1.104
O10: C9 1.216

Double bonds: C2=O3, C7=C8, C9=O10

**N#CCC(=O)/C=C/c1ccc(C(F)(F)F)cc1**

25
N#CCC(=O)/C=C/c1ccc(C(F)(F)F)cc1
N 3.877 3.080 -0.565
C 3.509 3.053 0.530
C 3.011 2.986 1.900
C 2.114 1.778 2.189
O 2.059 1.360 3.325
C 1.327 1.218 1.073
C 0.493 0.190 1.298
C -0.354 -0.471 0.308
C -0.266 -0.204 -1.063
C -1.102 -0.846 -1.961
C -2.039 -1.765 -1.499
C -2.921 -2.497 -2.468
F -3.061 -1.833 -3.618
F -4.145 -2.698 -1.970
F -2.421 -3.703 -2.770
C -2.136 -2.050 -0.142
C -1.293 -1.407 0.751
H 3.841 2.963 2.603
H 2.427 3.885 2.105
H 1.446 1.660 0.094
H 0.433 -0.181 2.315
H 0.463 0.503 -1.434
H -1.030 -0.634 -3.017
H -2.866 -2.764 0.210
H -1.364 -1.624 1.809

Bonds of each atom but hydrogen, with their lengths:
N1: C2 1.155
C2: N1 1.155, C3 1.459
C3: C2 1.459, C4 1.532, H18 1.088, H19 1.091
C4: C3 1.532, O5 1.212, C6 1.476
O5: C4 1.212
C6: C4 1.476, C7 1.343, H20 1.081
C7: C6 1.343, C8 1.461, H21 1.084
C8: C7 1.461, C9 1.400, C17 1.398
C9: C8 1.400, C10 1.385, H22 1.081
C10: C9 1.385, C11 1.391, H23 1.079
C11: C10 1.391, C12 1.501, C16 1.390
C12: C11 1.501, F13 1.335, F14 1.337, F15 1.340
F13: C12 1.335
F14: C12 1.337
F15: C12 1.340
C16: C11 1.390, C17 1.386, H24 1.080
C17: C8 1.398, C16 1.386, H25 1.082

Double bonds: C4=O5, C6=C7
Triple bond: N1#C2
Aromatic bonds: C8:C9, C8:C17, C9:C10, C10:C11, C11:C16, C16:C17

**Nc1ccc([C@@H]2CC[C@H](N)C2=O)cc1**

28
Nc1ccc([C@@H]2CC[C@H](N)C2=O)cc1
N 0.326 -4.492 0.717
C 0.345 -3.152 0.318
C -0.111 -2.781 -0.949
C -0.034 -1.463 -1.368
C 0.507 -0.469 -0.548
C 0.542 0.960 -1.054
C 1.313 1.959 -0.183
C 0.278 2.508 0.807
C -0.970 2.685 -0.048
N -2.208 2.785 0.696
C -0.885 1.524 -1.044
O -1.815 1.112 -1.693
C 0.957 -0.846 0.714
C 0.881 -2.168 1.144
H 0.310 -4.623 1.714
H -0.385 -5.044 0.268
H -0.525 -3.533 -1.609
H -0.407 -1.194 -2.347
H 0.898 0.948 -2.085
H 1.675 2.775 -0.810
H 2.180 1.517 0.302
H 0.070 1.774 1.590
H 0.588 3.432 1.287
H -0.855 3.595 -0.649
H -2.986 2.787 0.046
H -2.323 1.953 1.264
H 1.380 -0.114 1.388
H 1.248 -2.435 2.127

Bonds of each atom but hydrogen, with their lengths:
N1: C2 1.398, H15 1.006, H16 1.006
C2: N1 1.398, C3 1.397, C14 1.392
C3: C2 1.397, C4 1.385, H17 1.083
C4: C3 1.385, C5 1.398, H18 1.082
C5: C4 1.398, C6 1.516, C13 1.392
C6: C5 1.516, C7 1.533, C11 1.534, H19 1.091
C7: C6 1.533, C8 1.534, H20 1.091, H21 1.087
C8: C7 1.534, C9 1.523, H22 1.093, H23 1.086
C9: C8 1.523, N10 1.448, C11 1.532, H24 1.097
N10: C9 1.448, H25 1.014, H26 1.014
C11: C6 1.534, C9 1.532, O12 1.207
O12: C11 1.207
C13: C5 1.392, C14 1.392, H27 1.081
C14: C2 1.392, C13 1.392, H28 1.083

Double bond: C11=O12
Aromatic bonds: C2:C3, C2:C14, C3:C4, C4:C5, C5:C13, C13:C14

**CC(=O)N[C@@H]1CC[C@H](C)C1**

25
CC(=O)N[C@@H]1CC[C@H](C)C1
C 1.978 2.653 -2.263
C 1.648 1.898 -0.998
O 1.904 2.347 0.107
N 1.048 0.693 -1.168
C 0.631 -0.114 -0.042
C 0.388 -1.577 -0.433
C -0.665 -2.095 0.571
C -1.003 -0.904 1.489
C -2.421 -0.933 2.028
C -0.676 0.307 0.623
H 1.812 2.070 -3.166
H 3.018 2.965 -2.218
H 1.362 3.550 -2.299
H 0.819 0.387 -2.096
H 1.424 -0.049 0.704
H -0.010 -1.618 -1.450
H 1.310 -2.155 -0.425
H -0.310 -2.954 1.140
H -1.567 -2.412 0.044
H -0.305 -0.907 2.332
H -3.139 -0.914 1.206
H -2.604 -1.837 2.612
H -2.619 -0.074 2.668
H -0.578 1.238 1.177
H -1.448 0.436 -0.144

Bonds of each atom but hydrogen, with their lengths:
C1: C2 1.510, H11 1.088, H12 1.087, H13 1.089
C2: C1 1.510, O3 1.220, N4 1.357
O3: C2 1.220
N4: C2 1.357, C5 1.447, H14 1.004
C5: N4 1.447, C6 1.534, C10 1.526, H15 1.091
C6: C5 1.534, C7 1.544, H16 1.093, H17 1.088
C7: C6 1.544, C8 1.541, H18 1.090, H19 1.092
C8: C7 1.541, C9 1.517, C10 1.524, H20 1.094
C9: C8 1.517, H21 1.092, H22 1.092, H23 1.089
C10: C5 1.526, C8 1.524, H24 1.088, H25 1.096

Double bond: C2=O3